Bonds broken and formed (computed, isolated molecules, 298.15 K, bond dissociation enthalpies in kJ/mol, from a machine-learned potential, ±3 kJ/mol):

C=CCN(C)C(=O)CCc1ccccc1 + hydrogen bromide (Br) → BrCCc1ccccc1 + C=CCN(C)C=O
Broken: C-C in C=CCN(C)C(=O)CCc1ccccc1 364, Br-H in hydrogen bromide (Br) 365
Formed: C-Br in BrCCc1ccccc1 301, C-H in C=CCN(C)C=O 394
ΔH = 729 - 695 = 34 kJ/mol

C=CCN(C)C(=O)COC(C)=O + ammonia (N) → C=CN + CC(=O)OCC(=O)N(C)C
Broken: C-C in C=CCN(C)C(=O)COC(C)=O 390, N-H in ammonia (N) 449
Formed: C-N in C=CN 427, C-H in CC(=O)OCC(=O)N(C)C 387
ΔH = 839 - 814 = 25 kJ/mol

C=CCN(C)C(=O)Cc1ccccc1 + hydrogen fluoride (F) → fluoromethylbenzene (FCc1ccccc1) + C=CCN(C)C=O
Broken: C-C in C=CCN(C)C(=O)Cc1ccccc1 310, F-H in hydrogen fluoride (F) 570
Formed: C-F in fluoromethylbenzene (FCc1ccccc1) 414, C-H in C=CCN(C)C=O 394
ΔH = 880 - 808 = 72 kJ/mol